Distorted molecules: calculated positions (Å) and forces (kcal/mol/Å, ±0.2); atoms in the order of the SMILES, hydrogens last

**O[C@H](/C=C/[C@H]1CO1)c1ccc(C(F)(F)F)cc1**

Energy above the relaxed shape: 6.0 kcal/mol

atom  x (Å)   y (Å)   z (Å)   Fx (kcal/mol/Å)  Fy (kcal/mol/Å)  Fz (kcal/mol/Å)
O1    1.792   1.442   1.863   -0.2             0.0              -0.4
C2    0.848   1.401   0.802   -0.2             0.9              0.6
C3    -0.553  1.373   1.337   0.4              -0.7             0.0
C4    -1.466  2.299   1.042   0.2              0.3              -0.1
C5    -2.857  2.258   1.542   -0.5             0.4              -0.2
C6    -3.785  1.201   1.118   -0.2             0.2              0.2
O7    -3.190  1.184   2.415   0.1              -0.3             0.2
C8    1.123   0.169   -0.027  0.0              -0.8             -0.1
C9    0.523   0.053   -1.281  0.7              -0.1             -0.3
C10   0.725   -1.075  -2.059  -0.8             -0.1             -0.9
C11   1.534   -2.102  -1.581  -5.8             -7.7             -0.5
C12   1.712   -3.343  -2.402  -29.2            -32.0            2.8
F13   0.615   -4.306  -2.179  58.3             49.7             -12.6
F14   2.851   -3.982  -2.113  -16.6            -0.4             -1.2
F15   1.725   -3.077  -3.714  -6.7             -8.2             12.0
C16   2.136   -1.997  -0.335  0.6              -1.2             0.8
C17   1.931   -0.861  0.442   0.2              0.7              -0.5
H18   1.515   2.133   2.468   0.1              -0.1             0.0
H19   0.965   2.281   0.160   0.1              -0.4             0.2
H20   -0.808  0.548   1.993   0.0              0.1              -0.1
H21   -1.210  3.133   0.397   -0.1             -0.1             0.0
H22   -3.288  3.211   1.830   0.1              -0.1             -0.1
H23   -4.850  1.394   1.106   0.2              0.0              -0.1
H24   -3.418  0.441   0.441   0.0              -0.1             -0.1
H25   -0.106  0.854   -1.650  -0.1             0.0              -0.1
H26   0.265   -1.159  -3.033  -0.2             -0.1             0.3
H27   2.767   -2.795  0.029   -0.4             0.0              0.0
H28   2.403   -0.766  1.407   0.1              -0.1             0.0

**Cc1ccc([C@H]2CC[C@H](Cl)C2=O)cc1**

Energy above the relaxed shape: 235.7 kcal/mol

atom  x (Å)   y (Å)   z (Å)   Fx (kcal/mol/Å)  Fy (kcal/mol/Å)  Fz (kcal/mol/Å)
C1    3.189   2.992   -0.111  48.2             -98.7            -22.3
C2    1.979   1.873   -0.368  367.3            -34.5            237.2
C3    2.071   0.628   0.322   103.8            11.8             6.3
C4    1.220   -0.331  0.127   -158.0           24.7             -87.8
C5    -0.084  -0.090  -0.650  182.2            243.1            48.5
C6    -1.145  -0.922  -0.694  -119.0           2.9              -112.0
C7    -0.742  -2.193  -0.311  -156.0           -127.9           46.1
C8    -1.250  -2.219  1.248   40.6             -54.6            36.4
C9    -2.695  -1.318  1.378   79.3             -110.1           0.7
Cl10  -4.004  -2.315  0.771   -27.3            -30.7            5.6
C11   -2.372  -0.705  0.156   -36.4            328.2            -32.9
O12   -2.826  0.633   0.029   31.5             -152.3           6.0
C13   -0.055  1.376   -1.013  -136.8           -113.6           -65.6
C14   1.022   2.242   -0.930  -337.0           114.5            -167.9
H15   3.895   2.616   -1.125  -34.4            42.2             69.6
H16   3.829   2.720   0.894   -37.7            15.4             -60.1
H17   2.910   4.057   -0.106  -1.6             -16.3            -7.7
H18   2.987   0.220   0.850   -17.4            34.3             -12.0
H19   1.170   -1.273  0.410   29.9             -92.6            49.1
H20   -1.597  -0.754  -1.823  20.7             -22.2            53.0
H21   0.129   -2.659  -0.509  71.9             -19.8            -9.5
H22   -1.542  -2.825  -0.869  31.3             1.1              25.1
H23   -0.315  -1.817  1.830   -51.6            -4.8             -11.5
H24   -1.397  -3.319  1.623   3.4              47.2             -15.1
H25   -2.940  -0.973  2.384   8.0              18.9             -17.9
H26   -1.100  1.654   -1.646  69.3             -5.4             44.8
H27   0.683   3.245   -1.204  25.8             -0.9             -6.0